**Calculated reaction energies (isolated molecules, 298.15 K, ±0.8 kcal/mol)**

| reaction | type | ΔH (kcal/mol) |
| --- | --- | --- |
| CCc1cnc(C=O)cc1[N+](=O)[O-] + water (O) → CCc1ccc(C=O)nc1 + nitric acid (O[N+](=O)[O-]) | reverse of the nitration of the aromatic ring with nitric acid | 25.2 |
| ethane (CC) + Cc1ccc(C=O)nc1 → CCc1ccc(C=O)nc1 + methane (C) | reverse of the exchange of groups with methane | -2.6 |
| CCc1ccc(CO)nc1 → CCc1ccc(C=O)nc1 + hydrogen ([H][H]) | reverse of the hydrogenation of the C=O bond | 17.1 |
| CCc1ccc(C(O)C#N)nc1 → CCc1ccc(C=O)nc1 + hydrogen cyanide (C#N) | reverse of the addition of hydrogen cyanide to the carbonyl group | 12.3 |
| CC(=O)OCc1ccc(N)cc1 + CCOC → COCCC(=O)OCc1ccc(N)cc1 + methane (C) | reverse of the exchange of groups with methane | -2.1 |
| COCCC(=O)OCc1ccc(N)cc1[N+](=O)[O-] + water (O) → COCCC(=O)OCc1ccc(N)cc1 + nitric acid (O[N+](=O)[O-]) | reverse of the nitration of the aromatic ring with nitric acid | 28.4 |
| Nc1ccc(COC(=O)CCOCCl)cc1 + hydrogen chloride (Cl) → COCCC(=O)OCc1ccc(N)cc1 + chlorine (ClCl) | reverse of the chlorination of a saturated carbon | 31.7 |
| COCCC(=O)OCc1ccc(N)c(Cl)c1 + hydrogen chloride (Cl) → COCCC(=O)OCc1ccc(N)cc1 + chlorine (ClCl) | reverse of the chlorination of the aromatic ring | 30.5 |